**Calculated geometry and vibrations (isolated molecules, Å, at the energy minimum)**

OCCc1cccc(/C=C\OC(F)(F)F)c1, C11H11F3O2:

Frequencies (harmonic, cm-1): 9, 17, 32, 70, 89, 94, 145, 182, 191, 222, 274, 342, 376, 399, 434, 439, 443, 492, 506, 551, 590, 621, 646, 656, 714, 730, 747, 771, 812, 870, 892, 922, 926, 939, 948, 981, 996, 1016, 1061, 1092, 1093, 1120, 1181, 1192, 1200, 1216, 1229, 1253, 1269, 1290, 1317, 1335, 1353, 1367, 1388, 1423, 1452, 1478, 1485, 1515, 1523, 1630, 1652, 1723, 3014, 3046, 3100, 3109, 3176, 3180, 3183, 3202, 3223, 3228, 3815
Zero-point energy: 540 kJ/mol
Entropy at 298.15 K (vibrations below 60 cm^-1 counted as 60): 515.9 J/(mol K)
Rotational constants (GHz): 0.818, 0.262, 0.215

27
OCCc1cccc(/C=C\OC(F)(F)F)c1 C11H11F3O2
H -3.5429 1.9909 -0.2165
H 3.1234 2.4758 -0.6608
C 1.7081 -1.9451 -0.1918
H 2.6605 -2.2183 -0.6464
H 0.7692 -2.1185 1.7401
O -2.7779 0.0490 -0.1359
F -4.8282 0.0968 0.7290
H -1.4642 3.0776 -0.3826
C 1.4637 -0.4696 -0.3482
C 0.1634 0.0299 -0.2910
C 2.2949 1.7897 -0.5568
C -2.6260 1.4227 -0.2360
H 0.8182 3.3413 -0.5586
H 1.9058 -3.4195 1.3698
C 2.5293 0.4203 -0.4826
C -4.0447 -0.4039 -0.2262
H 2.6581 -0.7761 1.9352
H 0.9203 -2.5094 -0.6943
C -0.0904 1.4040 -0.3685
C 1.7348 -2.3488 1.2793
O 2.7901 -1.7261 1.9886
F -4.6065 -0.0944 -1.3936
H 3.5401 0.0375 -0.5324
C 0.9983 2.2761 -0.4993
F -4.0137 -1.7152 -0.1039
C -1.4271 1.9975 -0.3276
H -0.6564 -0.6642 -0.1887

N#Cc1c(C=O)ccc(B(O)O)c1Cl, C8H5BClNO3:

Frequencies (harmonic, cm-1): 32, 51, 62, 134, 140, 170, 199, 214, 274, 283, 309, 373, 395, 403, 491, 519, 546, 554, 560, 583, 599, 631, 689, 749, 769, 835, 860, 948, 1001, 1015, 1035, 1053, 1152, 1176, 1218, 1248, 1290, 1373, 1388, 1426, 1459, 1504, 1598, 1632, 1768, 2280, 2940, 3184, 3216, 3828, 3859
Zero-point energy: 323 kJ/mol
Entropy at 298.15 K (vibrations below 60 cm^-1 counted as 60): 473.4 J/(mol K)
Rotational constants (GHz): 1.044, 0.454, 0.316

19
N#Cc1c(C=O)ccc(B(O)O)c1Cl C8H5BClNO3
C -1.3563 -0.9780 -0.5035
C 0.5841 0.8293 0.2687
H -2.1167 -1.6856 -0.8067
C -0.9998 2.6857 0.1526
Cl 1.7496 2.0237 0.7431
H 3.3400 0.4546 0.9564
B 2.3715 -1.1507 0.4311
C -3.0988 0.7510 -0.6682
C -1.6937 0.3622 -0.3801
N -1.1354 3.8270 0.2921
C -0.7140 1.2876 0.0105
H 0.1871 -2.4533 -0.3360
O -3.5362 1.8708 -0.5866
O 3.4783 -0.4881 0.8402
C 0.9435 -0.5202 0.1550
C -0.0645 -1.4075 -0.2398
O 2.4581 -2.4939 0.2314
H 3.3427 -2.8194 0.4120
H -3.7396 -0.0952 -0.9724

O=[N+]([O-])c1ccc(CC(=S)OC[SiH3])cc1, C9H11NO3SSi:

Frequencies (harmonic, cm-1): 14, 20, 41, 54, 62, 96, 116, 140, 200, 203, 237, 292, 306, 371, 398, 417, 478, 516, 529, 530, 595, 611, 640, 674, 708, 744, 789, 803, 822, 850, 864, 872, 886, 926, 936, 958, 968, 984, 996, 1036, 1037, 1118, 1133, 1151, 1198, 1219, 1233, 1241, 1293, 1322, 1331, 1341, 1363, 1386, 1449, 1472, 1483, 1534, 1586, 1648, 1656, 2264, 2271, 2273, 3043, 3071, 3093, 3148, 3191, 3192, 3235, 3236
Zero-point energy: 490 kJ/mol
Entropy at 298.15 K (vibrations below 60 cm^-1 counted as 60): 530.3 J/(mol K)
Rotational constants (GHz): 0.741, 0.230, 0.193

26
O=[N+]([O-])c1ccc(CC(=S)OC[SiH3])cc1 C9H11NO3SSi
H -2.4824 1.6732 -0.2232
C -0.7203 2.8184 -0.6354
H -1.3302 -1.5816 -1.5536
H -1.1386 3.7708 -0.3511
O -0.4052 -2.0214 0.6781
C -0.0440 -2.5392 1.9742
H 2.0802 -3.7631 3.1516
Si 1.6813 -3.2780 1.8178
H 0.8720 -0.5517 -1.6745
C 0.5910 2.7490 -1.0794
C -1.5799 -1.4042 0.5499
H 2.2073 1.5503 -1.7971
C -1.7034 -0.8423 -0.8451
H -0.0824 -1.7280 2.7035
C 0.4290 0.3924 -1.3886
C 1.1838 1.5551 -1.4579
H 2.6208 -2.2429 1.3525
C -1.4595 1.6458 -0.5737
O 0.8363 5.0253 -0.8133
H -0.7863 -3.2762 2.2856
C -0.8951 0.4278 -0.9528
O 2.5333 3.8978 -1.5487
N 1.3802 3.9848 -1.1529
S -2.6937 -1.2190 1.7210
H -2.7517 -0.6451 -1.0473
H 1.6573 -4.3980 0.8605

C#CC/C=C/N[C@@H](O)C=C, C8H11NO:

Frequencies (harmonic, cm-1): 43, 69, 83, 117, 160, 194, 274, 295, 321, 328, 334, 370, 480, 555, 583, 634, 642, 654, 682, 735, 784, 882, 953, 960, 966, 989, 1000, 1021, 1035, 1093, 1162, 1217, 1240, 1263, 1305, 1317, 1344, 1364, 1381, 1416, 1464, 1484, 1524, 1702, 1724, 2177, 3013, 3028, 3056, 3161, 3164, 3181, 3188, 3260, 3463, 3592, 3812
Zero-point energy: 456 kJ/mol
Entropy at 298.15 K (vibrations below 60 cm^-1 counted as 60): 434.8 J/(mol K)
Rotational constants (GHz): 4.347, 0.511, 0.485

21
C#CC/C=C/N[C@@H](O)C=C C8H11NO
H 2.1099 -0.5959 -3.4777
H 1.2202 2.1451 -2.4284
H 1.0164 -0.2015 1.4600
H -1.8621 0.1468 0.4661
C -0.0668 -0.2107 1.4794
C -0.7816 0.1580 0.4089
H 1.0986 -1.4123 -0.4513
N -0.2852 0.6120 -0.8080
C -0.6782 -0.5962 2.8025
O 1.4479 -0.9728 -1.2316
C -2.1389 -0.6058 2.8129
H 1.6841 0.8604 -0.3236
C -3.3440 -0.6099 2.8120
H -0.3240 -1.5866 3.0978
H 2.1117 1.0151 -4.3978
H -0.8999 0.4401 -1.5878
C 1.1012 0.3965 -1.1265
H -4.4054 -0.6172 2.8250
C 1.9065 0.4639 -3.4921
H -0.3314 0.0897 3.5792
C 1.4211 1.0813 -2.4190